Isomers (calculated, isolated molecules, 298.15 K)

C6H8O5 (±0.2 kcal/mol):

isomer: relative enthalpy (kcal/mol)
- CO[C@@H]1C[C@@H](C(=O)O)OC1=O: 0.0
- CO[C@@H]1C[C@H](C(=O)O)OC1=O: 0.5

C9H8N2O3 (±0.2 kcal/mol):

- CC(=O)/N=C/c1ccc([N+](=O)[O-])cc1: 0.0
- CC(=O)/N=C\c1ccc([N+](=O)[O-])cc1: 3.7

C6H7BrF2O (±0.2 kcal/mol):

- C=C(CO/C=C\Br)C(F)F: 0.0
- C=C(CO/C=C/Br)C(F)F: 0.7

C13H15F3N4OS (±0.3 kcal/mol):

- O=C(c1nnns1)N1C[C@@H]2CC[C@@H]3[C@@H](C[C@@H]3C(F)(F)F)[C@@H]2C1: 0.0
- O=C(c1nnns1)N1C[C@@H]2CC[C@@H]3[C@@H](C[C@@H]3C(F)(F)F)[C@H]2C1: 2.4
- O=C(c1nnns1)N1C[C@@H]2CC[C@H]3[C@@H](C[C@@H]3C(F)(F)F)[C@@H]2C1: 3.6
- O=C(c1nnns1)N1C[C@@H]2CC[C@@H]3[C@H](C[C@H]3C(F)(F)F)[C@@H]2C1: 4.8

C4H10BNO (±0.3 kcal/mol):

- CC(=O)CCBN: 0.0
- CC(=O)BCCN: 49.5
- CN(C)CBC=O: 69.0

C11H13N6O2P (±0.9 kcal/mol):

- CP(C)[C@@](C)(c1ncc2c[nH]nc2n1)c1nc(O)no1: 0.0
- CP(C)c1nnc(Oc2cnccn2)cc1C(=O)NN: 13.8